Calculated isomers (gas phase, 298.15 K):

C11H15NO3S (±1.1 kJ/mol)

isomer	relative enthalpy (kJ/mol)
C[C@H](CS(C)(=O)=O)c1ccccc1/C=N/O	0.0
C[C@H](CS(C)(=O)=O)c1ccccc1/C=N\O	8.9

C13H14O3 (±3 kJ/mol)

isomer	relative enthalpy (kJ/mol)
Cc1ccc(/C=C/C(=O)CCC(=O)O)cc1	0.0
COC(=O)/C=C/C(=O)CCc1ccccc1	75.0
C=CCOC(=O)/C=C/c1ccc(OC)cc1	157.5
C=CCCOC(=O)/C=C/Oc1ccccc1	157.8
Cc1ccc(/C=C/C(=O)OC[C@H]2CO2)cc1	166.8

C9H15O3P (±1 kJ/mol)

isomer	relative enthalpy (kJ/mol)
C=C(CO/C=C/CC(=O)O)P(C)C	0.0
C=C(CO/C=C\CC(=O)O)P(C)C	2.1

C7H8N2O2S (±0.9 kJ/mol)

isomer	relative enthalpy (kJ/mol)
NCC(=O)O/N=C\c1cccs1	0.0
NCC(=O)O/N=C/c1cccs1	0.7

C8H12N2 (±0.8 kJ/mol)

isomer	relative enthalpy (kJ/mol)
C=C[C@H](C#CC)N/C=C\N	0.0
C=C[C@H](C#CC)N/C=C/N	11.9

C10H16ClNSi (±2 kJ/mol)

isomer	relative enthalpy (kJ/mol)
C[Si](C)(C)CNc1cccc(Cl)c1	0.0
CNc1cccc([Si](C)(C)CCl)c1	7.9